Enthalpies of homolysis of CSN1CCN(S)CC1 (computed, gas phase, 298.15 K, from a machine-learned potential, ±0.5 kcal/mol):

bond: radicals formed | enthalpy of homolysis (kcal/mol)
- C-S: [CH3] + [S]N1CCN(S)CC1 | 58.5
- N-S: C[S] + SN1CC[N]CC1 | 62.6
- N-S: CSN1CC[N]CC1 + [SH] | 63.4
- C-H: [CH2]SN1CCN(S)CC1 + [H] | 96.0
- C-H: CSN1[CH]CN(S)CC1 + [H] | 93.8
- C-H: CSN1C[CH]N(S)CC1 + [H] | 95.1
- S-H: CSN1CCN([S])CC1 + [H] | 70.7